## Calculated enthalpies of isomers (isolated molecules, 298.15 K)

### C8H9NO3S (±0.2 kcal/mol)

isomer: ΔH relative to the lowest isomer listed (kcal/mol)
COC(=O)/C(Cc1cccs1)=N\O: 2.8
COC(=O)/C(Cc1cccs1)=N/O: 0.0

### C10H12ClF (±0.5 kcal/mol)

FCCCCc1ccc(Cl)cc1: 3.0
Fc1ccc(CCCCCl)cc1: 1.7
CCC[C@@H](Cl)c1ccc(F)cc1: 0.4
Cc1ccc([C@@H](Cl)CCF)cc1: 0.0

### C12H11F4N (±0.3 kcal/mol)

C=C[C@@H](N/C=C/c1ccc(F)cc1)C(F)(F)F: 0.6
C=C[C@@H](N/C=C\c1ccc(F)cc1)C(F)(F)F: 0.0

### C17H26FN3O2 (±0.3 kcal/mol)

COC(=O)c1nc([C@@H](C)[C@@]2(C(C)C)CCCC[C@@H]2F)cnc1N: 2.2
COC(=O)c1nc([C@@H](C)[C@@]2(C(C)C)CCCC[C@H]2F)cnc1N: 2.0
COC(=O)c1nc([C@@H](C)[C@]2(C(C)C)CCCC[C@@H]2F)cnc1N: 0.2
COC(=O)c1nc([C@@H](C)[C@]2(C(C)C)CCCC[C@H]2F)cnc1N: 0.0

### C15H21N3O3S (±0.3 kcal/mol)

COc1ccc(OC(=O)[C@@]2(N)NCS[C@H]3CCCC[C@H]32)cn1: 7.0
COc1ccc(OC(=O)[C@@]2(N)NCS[C@H]3CCCC[C@@H]32)cn1: 4.6
COc1ccc(OC(=O)[C@@]2(N)NCS[C@@H]3CCCC[C@@H]32)cn1: 2.1
COc1ccc(OC(=O)[C@@]2(N)NCS[C@@H]3CCCC[C@H]32)cn1: 0.0

### C16H20F3NO2 (±0.9 kcal/mol)

C[C@@H](c1ccncc1)[C@@H]1CCO[C@]2(OC(F)(F)F)CC[C@@H]2C1: 30.4
CCOc1ccc2c(c1)CNCC[C@@](C(C)=O)(C(F)(F)F)C2: 24.9
CN(C)[C@@H]1C[C@](C)(OC(=O)c2ccccc2)C[C@H]1C(F)(F)F: 6.4
CC(=O)N[C@@]1(CCO)CCCc2ccccc2[C@H]1C(F)(F)F: 0.0

### C7H14N2O (±0.2 kcal/mol)

CC(=O)N[N@@]1C[C@H]1C(C)C: 2.2
CC(=O)N[N@@]1C[C@@H]1C(C)C: 0.0

### C6H8O4 (±0.2 kcal/mol)

CC(=O)/C=C\C(=O)OCO: 3.6
CC(=O)/C=C/C(=O)OCO: 0.0